Distorted molecules: calculated positions (Å) and forces (meV/Å, ±9); atoms in the order of the SMILES, hydrogens last

## O=C(Cc1ccncc1)[C@@H](O)S

Energy above the relaxed shape: 3936 meV

atom x y z Fx Fy Fz
O1 1.686 1.101 -1.012 -7706 -1582 -2133
C2 0.317 0.837 -1.344 9793 1225 -1508
C3 -0.701 1.015 -0.413 -3813 -5986 1162
C4 -0.598 0.263 0.935 3337 -1085 1193
C5 0.571 0.667 1.771 -6603 -5907 -265
C6 0.682 -0.056 2.929 459 -991 1381
N7 -0.031 -1.208 3.279 1876 1388 -55
C8 -0.884 -1.685 2.397 -280 839 -173
C9 -1.236 -0.991 1.267 302 3310 -4218
C10 0.013 0.339 -2.861 8175 -1829 5894
O11 1.209 0.519 -3.539 -864 294 -2094
S12 -0.214 -1.421 -2.499 -2713 -577 -1218
H13 -0.907 1.950 -0.200 -750 4918 765
H14 -1.596 0.571 -0.944 353 678 705
H15 0.923 1.556 1.673 2904 5145 -868
H16 1.473 0.317 3.627 -976 -821 -204
H17 -1.398 -2.597 2.555 -130 -858 680
H18 -1.864 -1.279 0.371 247 -504 1746
H19 -0.809 0.761 -3.162 -4405 2202 -2420
H20 1.967 0.814 -3.012 -841 -30 861
H21 0.881 -1.678 -1.888 1637 172 767

## COC(=O)C(=O)CCC(=O)CCO

Energy above the relaxed shape: 446 meV

atom x y z Fx Fy Fz
C1 -0.461 4.621 1.082 152 -334 -822
O2 -0.449 3.404 0.284 -266 -222 849
C3 -1.076 2.353 0.887 2571 1064 -4520
O4 -1.621 2.396 1.902 -2153 17 4085
C5 -0.976 1.103 0.003 -314 50 1374
O6 -0.551 1.148 -1.107 333 -48 -1155
C7 -1.465 -0.130 0.698 -814 -476 841
C8 -1.163 -1.365 -0.111 316 -357 -139
C9 0.312 -1.648 -0.239 1552 2363 3022
O10 1.126 -0.994 0.489 -1965 -1810 -2119
C11 0.747 -2.709 -1.157 265 310 -2058
C12 2.228 -3.003 -1.053 404 -73 -145
O13 3.055 -1.883 -1.362 28 -1774 -1385
H14 0.060 4.484 2.018 50 -207 198
H15 0.083 5.342 0.468 -294 -70 160
H16 -1.487 4.918 1.268 -5 138 -1
H17 -1.028 -0.183 1.725 -318 109 -859
H18 -2.577 -0.044 0.838 941 79 -53
H19 -1.620 -2.264 0.313 -48 105 70
H20 -1.551 -1.275 -1.117 -230 46 -291
H21 0.133 -3.611 -1.026 127 225 -77
H22 0.567 -2.304 -2.212 -51 -574 1194
H23 2.432 -3.350 -0.054 190 -147 524
H24 2.490 -3.828 -1.732 14 486 83
H25 2.851 -1.206 -0.756 -486 1098 1224